Bond strengths, computed (gas phase, 298.15 K, machine-learned potential, ±0.4 kcal/mol):

CS(=O)CCF:

bond: radicals formed; bond dissociation enthalpy (kcal/mol)
C-F: [CH2]CS(C)=O + [F]; 110.5
C-H: [CH2]S(=O)CCF + [H]; 101.6
C-H: CS(=O)[CH]CF + [H]; 100.1
C-H: CS(=O)C[CH]F + [H]; 97.8
C-C: [CH2]S(C)=O + [CH2]F; 91.1
C-S: [CH3] + O=[S]CCF; 54.6
C-S: C[S]=O + [CH2]CF; 54.1

CS(=O)CCO:

O-H: CS(=O)CC[O] + [H]; 107.6
C-H: [CH2]S(=O)CCO + [H]; 101.3
C-H: CS(=O)[CH]CO + [H]; 99.1
C-O: [CH2]CS(C)=O + [OH]; 95.1
C-H: CS(=O)C[CH]O + [H]; 91.5
C-C: [CH2]S(C)=O + [CH2]O; 89.2
C-S: C[S]=O + [CH2]CO; 56.9
C-S: [CH3] + O=[S]CCO; 55.6